## Calculated geometry (gas phase, Å, at the energy minimum)

### CN(C)c1ccc(NO)cc1CN, C9H15N3O

28
CN(C)c1ccc(NO)cc1CN C9H15N3O
C -1.4695 -1.9041 1.4301
N -1.4039 -0.4677 1.1850
C -1.7201 0.2631 2.3996
C -0.1758 -0.0824 0.5593
C 0.9139 0.3952 1.2841
C 2.0915 0.7670 0.6473
C 2.2010 0.6441 -0.7333
N 3.4452 0.9385 -1.3423
O 3.2810 1.3469 -2.6972
C 1.1156 0.1721 -1.4654
C -0.0761 -0.1788 -0.8374
C -1.2699 -0.5725 -1.6762
N -2.3704 0.3913 -1.6566
H -1.2288 -2.4520 0.5229
H -2.4791 -2.1705 1.7415
H -0.7666 -2.2161 2.2151
H -1.6361 1.3322 2.2172
H -1.0733 -0.0012 3.2476
H -2.7464 0.0355 2.6855
H 0.8506 0.4885 2.3588
H 2.9258 1.1419 1.2266
H 3.8741 1.7293 -0.8786
H 3.8316 0.7226 -3.1744
H 1.1904 0.1109 -2.5412
H -1.6719 -1.5317 -1.3534
H -0.9448 -0.7008 -2.7087
H -2.6602 0.5052 -0.6923
H -2.0279 1.2935 -1.9635

Rotational constants (GHz): 1.335, 0.510, 0.409

### CSCC#Cc1cccs1, C8H8S2

18
CSCC#Cc1cccs1 C8H8S2
C -1.3895 -2.9589 -0.9075
S -1.5470 -3.1200 0.8766
C -2.0633 -1.4231 1.2649
C -1.0861 -0.4215 0.8688
C -0.2543 0.3774 0.5037
C 0.7066 1.3203 0.0685
C 1.8569 1.7203 0.7050
C 2.5844 2.6847 -0.0358
C 1.9786 3.0011 -1.2199
S 0.5239 2.1335 -1.4424
H -1.0493 -3.9217 -1.2802
H -0.6541 -2.1969 -1.1560
H -2.3483 -2.7183 -1.3626
H -2.2162 -1.4036 2.3431
H -3.0227 -1.2218 0.7881
H 2.1547 1.3278 1.6643
H 3.5140 3.1230 0.2913
H 2.3118 3.6977 -1.9700

Rotational constants (GHz): 2.704, 0.379, 0.360

### Cc1cc(C(F)(F)F)cc(O)c1P(C)C, C10H12F3OP

27
Cc1cc(C(F)(F)F)cc(O)c1P(C)C C10H12F3OP
C 1.4634 1.2857 0.7977
C 0.5482 0.5909 -0.1736
C 0.6920 0.8989 -1.5214
C -0.1401 0.3189 -2.4735
C 0.0110 0.7000 -3.9172
F -0.3780 -0.2787 -4.7394
F 1.2783 0.9991 -4.2241
F -0.7255 1.7793 -4.2206
C -1.1330 -0.5643 -2.1027
C -1.2855 -0.8790 -0.7532
O -2.2760 -1.7561 -0.4666
C -0.4493 -0.3212 0.2346
P -0.8145 -0.9229 1.9272
C -0.7266 0.5404 3.0257
C 0.6995 -1.8488 2.3858
H 1.8824 0.6038 1.5329
H 2.2875 1.7527 0.2631
H 0.9327 2.0691 1.3384
H 1.4620 1.5902 -1.8322
H -1.7878 -1.0240 -2.8276
H -2.3178 -1.8553 0.4990
H -1.1327 0.2483 3.9934
H 0.2815 0.9203 3.1692
H -1.3572 1.3316 2.6227
H 0.5828 -2.2085 3.4081
H 1.6099 -1.2565 2.3230
H 0.7930 -2.7138 1.7315

Rotational constants (GHz): 1.101, 0.285, 0.252

### c1c[nH]c(CC[C@@H]2OC[C@H]3CNCS[C@H]3O2)n1, C11H17N3O2S

34
c1c[nH]c(CC[C@@H]2OC[C@H]3CNCS[C@H]3O2)n1 C11H17N3O2S
C -2.9492 -2.3598 -2.3581
C -2.2232 -1.3158 -2.8560
N -2.2429 -0.3624 -1.8663
C -2.9575 -0.8638 -0.8228
C -3.1251 -0.1355 0.4664
C -2.0742 -0.5321 1.5044
C -0.6604 -0.3050 1.0355
O 0.2078 -0.6377 2.0824
C 1.5567 -0.4487 1.6925
C 1.7894 1.0160 1.3501
C 3.2617 1.3312 1.0053
N 3.6114 1.4246 -0.4079
C 2.9421 0.4596 -1.2256
S 1.1306 0.7541 -1.3813
C 0.7754 1.4360 0.2913
O -0.5332 1.0648 0.6756
N -3.4028 -2.0720 -1.0893
H -3.1768 -3.2954 -2.8371
H -1.7182 -1.1617 -3.7912
H -1.7468 0.5109 -1.8689
H -3.0788 0.9388 0.2913
H -4.1131 -0.3694 0.8581
H -2.1737 -1.5905 1.7425
H -2.2186 0.0387 2.4219
H -0.4116 -0.9130 0.1572
H 2.1736 -0.7455 2.5385
H 1.7922 -1.1002 0.8430
H 1.5200 1.5794 2.2468
H 3.8859 0.5553 1.4571
H 3.5525 2.2720 1.4686
H 3.4316 2.3547 -0.7606
H 3.3186 0.4881 -2.2448
H 3.1164 -0.5346 -0.8173
H 0.7401 2.5189 0.1985

Rotational constants (GHz): 0.811, 0.292, 0.241

### CS[C@@H]1N[C@@]2(C(=O)N[C@@]34NCO[C@H]3CCO4)NCSC[C@@H]2O1, C12H20N4O4S2

42
CS[C@@H]1N[C@@]2(C(=O)N[C@@]34NCO[C@H]3CCO4)NCSC[C@@H]2O1 C12H20N4O4S2
C 2.1673 -1.2955 2.1852
S 1.3083 -0.7430 3.6722
C 0.4636 0.7048 3.0534
N -0.5966 0.4464 2.0525
C -0.3606 1.3529 0.9374
C 0.3609 0.5788 -0.1929
O 1.5734 0.5823 -0.3261
N -0.5289 -0.1362 -0.9301
C -0.2996 -1.1437 -1.9667
N 1.0438 -1.1471 -2.4411
C 1.7153 -2.1717 -1.5901
O 0.7364 -2.6864 -0.6637
C -0.4146 -2.5618 -1.4571
C -1.8488 -2.6209 -1.0168
C -2.4482 -1.8547 -2.2366
O -1.3915 -1.0521 -2.8457
N -1.5866 1.9236 0.3894
C -1.2725 2.9595 -0.5860
S -0.2179 4.3467 -0.0252
C 1.1480 3.3992 0.7212
C 0.4973 2.4033 1.6422
O 1.3568 1.6346 2.4598
H 2.7170 -0.4663 1.7506
H 2.8586 -2.0660 2.5192
H 1.4873 -1.7246 1.4531
H 0.0089 1.1604 3.9382
H -0.6029 -0.5265 1.7774
H -1.4883 0.1420 -0.7708
H 1.4885 -0.2559 -2.2771
H 2.0598 -2.9950 -2.2169
H 2.5334 -1.7403 -1.0204
H -0.3091 -3.1990 -2.3456
H -2.2580 -3.6236 -0.9391
H -2.0163 -2.0911 -0.0812
H -2.8025 -2.5440 -2.9996
H -3.2678 -1.1985 -1.9468
H -2.1366 2.2949 1.1560
H -2.1930 3.4282 -0.9249
H -0.7965 2.4889 -1.4456
H 1.7645 2.9185 -0.0323
H 1.7427 4.1198 1.2787
H -0.1950 2.9592 2.2916

Rotational constants (GHz): 0.327, 0.225, 0.165

### CS[C@@H]1N[C@@]2(C(=O)N[C@]34NCO[C@H]3CCO4)NCSC[C@@H]2O1, C12H20N4O4S2

42
CS[C@@H]1N[C@@]2(C(=O)N[C@]34NCO[C@H]3CCO4)NCSC[C@@H]2O1 C12H20N4O4S2
C 0.1873 -1.9366 2.8812
S 0.4497 -0.7402 4.2050
C 1.1406 0.6340 3.2911
N 0.2144 1.3075 2.3551
C 0.8850 1.3793 1.0663
C 0.3969 0.2174 0.1766
O 0.9889 -0.8397 0.0401
N -0.8153 0.4669 -0.3708
C -1.6041 -0.5400 -1.0340
N -1.8959 -1.6876 -0.1809
C -1.2757 -2.8239 -0.8365
O -1.2671 -2.5310 -2.2335
C -0.9665 -1.1504 -2.3153
C -1.7622 -0.5119 -3.4350
C -3.1074 -0.2947 -2.7657
O -2.7755 0.1261 -1.4342
N 0.6314 2.6256 0.3548
C 1.4708 2.7078 -0.8305
S 3.2811 2.5599 -0.5880
C 3.3303 1.0456 0.4247
C 2.3344 1.2577 1.5324
O 2.2755 0.2543 2.5277
H -0.1203 -2.8535 3.3795
H -0.5939 -1.6288 2.1901
H 1.1150 -2.0997 2.3420
H 1.4482 1.3486 4.0605
H -0.6773 0.8326 2.3169
H -1.1995 1.3959 -0.2948
H -2.9022 -1.7937 -0.1686
H -0.2516 -2.9316 -0.4819
H -1.8418 -3.7371 -0.6786
H 0.1089 -0.9812 -2.3557
H -1.8088 -1.1554 -4.3099
H -1.3179 0.4441 -3.7110
H -3.7148 0.4901 -3.2056
H -3.6806 -1.2234 -2.7310
H 0.8137 3.3968 0.9875
H 1.1529 1.9358 -1.5307
H 1.3331 3.6754 -1.3067
H 3.1043 0.1604 -0.1617
H 4.3440 0.9813 0.8149
H 2.5716 2.2176 2.0144

Rotational constants (GHz): 0.338, 0.205, 0.152